## Calculated isomers (isolated molecules, 298.15 K)

### C7H8FN3O2 (±1 kJ/mol)

{"isomer": "O/N=C/[C@@](O)(F)Cc1cnccn1", "relative_enthalpy_kj_per_mol": 0}
{"isomer": "O/N=C\\[C@@](O)(F)Cc1cnccn1", "relative_enthalpy_kj_per_mol": 13}

### C7H8FN (±1.7 kJ/mol)

{"isomer": "N[C@@H](F)c1ccccc1", "relative_enthalpy_kj_per_mol": 0}
{"isomer": "FCNc1ccccc1", "relative_enthalpy_kj_per_mol": 25}
{"isomer": "CNc1cccc(F)c1", "relative_enthalpy_kj_per_mol": 39}
{"isomer": "FCCc1ccncc1", "relative_enthalpy_kj_per_mol": 43}
{"isomer": "CC#C[C@@H](F)CCC#N", "relative_enthalpy_kj_per_mol": 202}

### C19H24N2O2S (±4 kJ/mol)

{"isomer": "O=S(=O)(N[C@@H]1CC[C@H]2CCN[C@H]2CC1)c1cccc2ccccc12", "relative_enthalpy_kj_per_mol": 0}
{"isomer": "COc1cccc2c1[C@@H](CN)[C@@H](CSc1ccccc1CO)[C@@H]2N", "relative_enthalpy_kj_per_mol": 35}

### C7H13BrS (±1.7 kJ/mol)

{"isomer": "CS[C@H]1CC[C@H](Br)CC1", "relative_enthalpy_kj_per_mol": 0}
{"isomer": "CS[C@@H]1CCC[C@@H](Br)C1", "relative_enthalpy_kj_per_mol": 0}
{"isomer": "CS[C@@H]1CCCC[C@H]1Br", "relative_enthalpy_kj_per_mol": 3}
{"isomer": "C=CC[C@@H](Br)CCSC", "relative_enthalpy_kj_per_mol": 89}
{"isomer": "S[C@@H](Br)CCC1CCC1", "relative_enthalpy_kj_per_mol": 110}
{"isomer": "CS[C@@H](Br)CCC1CC1", "relative_enthalpy_kj_per_mol": 116}